**Calculated conformers (isolated molecules, atoms numbered as in the SMILES, hydrogens last, ±0.4 kJ/mol)**

N#Cc1ccc([C@H]2C=C[C@H](C(=O)O)C=C2)cc1:

conformer: shape | energy above the lowest (kJ/mol)
1: C5-C6-C7-C8 -56°; C9-C10-C11-O12 -4°; C10-C11-O13-H24 180° | 0.00
2: C5-C6-C7-C8 118°; C9-C10-C11-O12 118°; C10-C11-O13-H24 0° | 14.58
3: C5-C6-C7-C8 120°; C9-C10-C11-O12 -13°; C10-C11-O13-H24 -2° | 24.15

N#Cc1ccc([C@H]2C=C[C@H](C(N)=O)C=C2)cc1:

1: C5-C6-C7-C8 115°; C9-C10-C11-N12 -28°; C10-C11-N12-H24 -172° | 0.00
2: C5-C6-C7-C8 -59°; C9-C10-C11-N12 156°; C10-C11-N12-H24 172° | 8.72

N#Cc1ccc([C@H]2C=C[C@@H](CC(=O)O)C=C2)cc1:

1: C5-C6-C7-C8 -63°; C9-C10-C11-C12 -168°; C10-C11-C12-O13 13°; C11-C12-O14-H27 -178° | 0.00
2: C5-C6-C7-C8 118°; C9-C10-C11-C12 -66°; C10-C11-C12-O13 -12°; C11-C12-O14-H27 179° | 0.08
3: C5-C6-C7-C8 98°; C9-C10-C11-C12 58°; C10-C11-C12-O13 78°; C11-C12-O14-H27 177° | 1.02
4: C5-C6-C7-C8 134°; C9-C10-C11-C12 69°; C10-C11-C12-O13 -75°; C11-C12-O14-H27 -178° | 1.08
5: C5-C6-C7-C8 118°; C9-C10-C11-C12 -58°; C10-C11-C12-O13 129°; C11-C12-O14-H27 -179° | 4.19

N#Cc1ccc([C@H]2C=C[C@@H](CCO)C=C2)cc1:

1: C5-C6-C7-C8 107°; C9-C10-C11-C12 66°; C10-C11-C12-O13 -71°; C11-C12-O13-H28 55° | 0.00
2: C5-C6-C7-C8 117°; C9-C10-C11-C12 -62°; C10-C11-C12-O13 -57°; C11-C12-O13-H28 -178° | 4.00
3: C5-C6-C7-C8 -50°; C9-C10-C11-C12 70°; C10-C11-C12-O13 -68°; C11-C12-O13-H28 -60° | 4.27
4: C5-C6-C7-C8 118°; C9-C10-C11-C12 63°; C10-C11-C12-O13 -180°; C11-C12-O13-H28 -179° | 5.36
5: C5-C6-C7-C8 114°; C9-C10-C11-C12 64°; C10-C11-C12-O13 178°; C11-C12-O13-H28 63° | 6.14

N#Cc1ccc([C@H]2C=C[C@H](CCO)C=C2)cc1:

1: C5-C6-C7-C8 118°; C9-C10-C11-C12 -62°; C10-C11-C12-O13 -72°; C11-C12-O13-H28 62° | 0.00
2: C5-C6-C7-C8 118°; C9-C10-C11-C12 62°; C10-C11-C12-O13 58°; C11-C12-O13-H28 178° | 2.11
3: C5-C6-C7-C8 118°; C9-C10-C11-C12 -62°; C10-C11-C12-O13 178°; C11-C12-O13-H28 63° | 4.98
4: C5-C6-C7-C8 117°; C9-C10-C11-C12 62°; C10-C11-C12-O13 62°; C11-C12-O13-H28 -75° | 6.21
5: C5-C6-C7-C8 118°; C9-C10-C11-C12 65°; C10-C11-C12-O13 175°; C11-C12-O13-H28 178° | 6.49

N#Cc1ccc([C@H]2C=C[C@@H](CF)C=C2)cc1:

1: C5-C6-C7-C8 118°; C9-C10-C11-F12 63° | 0.00
2: C5-C6-C7-C8 120°; C9-C10-C11-F12 -62° | 2.11